# Proton affinities, computed (gas phase, 298.15 K, machine-learned potential, ±0.02 eV)

## NCCNC(=O)CC1CO1

ion formed: atom | proton affinity (eV)
- [NH3+]CCNC(=O)CC1CO1: N | 10.147
- NCCNC(=[OH+])CC1CO1: O | 9.759

## NCCNC(=O)CC=O

- [NH3+]CCNC(=O)CC=O: N | 10.099

## NCCNC(=O)CCN

- NCCC(=O)NCC[NH3+]: N | 10.345
- NCCNC(=O)CC[NH3+]: N | 10.258
- NCCNC(=[OH+])CCN: O | 10.246

## NCCNC(=O)CCc1ccccc1

- [NH3+]CCNC(=O)CCc1ccccc1: N | 10.230
- NCCNC(=[OH+])CCc1ccccc1: O | 9.708

## NCCNC(=O)CCl

- [NH3+]CCNC(=O)CCl: N | 9.905
- NCCNC(=[OH+])CCl: O | 9.296

## NCCNC(=O)CF

- [NH3+]CCNC(=O)CF: N | 9.900

## NCCNC(=O)CN

- NCC(=O)NCC[NH3+]: N | 10.247
- NCCNC(=O)C[NH3+]: N | 9.829

## NCCNC(=O)CO

- [NH3+]CCNC(=O)CO: N | 10.055

## NCCNC(=O)COC(F)(F)F

- [NH3+]CCNC(=O)COC(F)(F)F: N | 9.848

## NCCNC(=O)COO

- [NH3+]CCNC(=O)COO: N | 10.069

## NCCNC(=O)CO[N+](=O)[O-]

- [NH3+]CCNC(=O)CO[N+](=O)[O-]: N | 9.795

## NCCNC(=O)C[N+](=O)[O-]

- [NH3+]CCNC(=O)C[N+](=O)[O-]: N | 9.751